Conformers (computed, gas phase, atoms numbered as in the SMILES, hydrogens last, ±0.4 kJ/mol)

O=Cc1ncncc1/N=C\c1cc(Cl)c(S)c(O)c1[N+](=O)[O-]:

conformer: shape, relative energy (kJ/mol)
1: O1-C2-C3-N4 -160°; C7-C8-N9-C10 72°; N9-C10-C11-C12 60°; C13-C15-S16-H28 -180°; C15-C17-O18-H29 178°; hydrogen bond O18-H···O22 1.67 Å, 0.0
2: O1-C2-C3-N4 -169°; C7-C8-N9-C10 118°; N9-C10-C11-C12 -54°; C13-C15-S16-H28 180°; C15-C17-O18-H29 174°; hydrogen bond O18-H···O22 1.65 Å, 1.7
3: O1-C2-C3-N4 159°; C7-C8-N9-C10 -71°; N9-C10-C11-C12 -59°; C13-C15-S16-H28 1°; C15-C17-O18-H29 -178°; hydrogen bond O18-H···O21 1.69 Å, 3.6

C=C(C)O[C@H](Cc1cc(O)ccc1C(C)(C)C)C(N)=O:

1: C1-C2-O4-C5 -11°; C2-O4-C5-C6 -158°; O4-C5-C6-C7 69°; C5-C6-C7-C8 -80°; C8-C9-O10-H30 -2°, 0.0
2: C1-C2-O4-C5 9°; C2-O4-C5-C6 -106°; O4-C5-C6-C7 66°; C5-C6-C7-C8 -82°; C8-C9-O10-H30 -179°, 3.3
3: C1-C2-O4-C5 -10°; C2-O4-C5-C6 -115°; O4-C5-C6-C7 67°; C5-C6-C7-C8 -81°; C8-C9-O10-H30 -179°, 4.4
4: C1-C2-O4-C5 171°; C2-O4-C5-C6 -101°; O4-C5-C6-C7 70°; C5-C6-C7-C8 -80°; C8-C9-O10-H30 6°, 6.4
5: C1-C2-O4-C5 1°; C2-O4-C5-C6 -170°; O4-C5-C6-C7 177°; C5-C6-C7-C8 85°; C8-C9-O10-H30 2°, 12.2

COc1cc2cccc(-c3ccccc3)c2[nH]1:

1: C1-O2-C3-C4 -1°; C8-C9-C10-C11 -134°, 0.0
2: C1-O2-C3-C4 -176°; C8-C9-C10-C11 -134°, 17.1

C=CC(C)(C)CC(C)(C)C:

1: C1-C2-C3-C4 111°; C2-C3-C6-C7 74°; C3-C6-C7-C8 -48°, 0.0
2: C1-C2-C3-C4 -126°; C2-C3-C6-C7 45°; C3-C6-C7-C8 49°, 4.7
3: C1-C2-C3-C4 -14°; C2-C3-C6-C7 72°; C3-C6-C7-C8 -49°, 5.5
4: C1-C2-C3-C4 -125°; C2-C3-C6-C7 165°; C3-C6-C7-C8 168°, 5.8
5: C1-C2-C3-C4 -128°; C2-C3-C6-C7 -169°; C3-C6-C7-C8 76°, 8.0

c1cncc(CCC2CCCC2)c1:

1: C4-C5-C6-C7 -108°; C5-C6-C7-C8 62°; C6-C7-C8-C9 63°, 0.0
2: C4-C5-C6-C7 -72°; C5-C6-C7-C8 -62°; C6-C7-C8-C9 -179°, 0.9
3: C4-C5-C6-C7 -91°; C5-C6-C7-C8 179°; C6-C7-C8-C9 64°, 1.4
4: C4-C5-C6-C7 -92°; C5-C6-C7-C8 177°; C6-C7-C8-C9 63°, 1.6
5: C4-C5-C6-C7 -116°; C5-C6-C7-C8 69°; C6-C7-C8-C9 -72°, 4.3

CN(C)[C@H]1CN(C#CN2[C@H]3CCO[C@H]32)C[C@]2(C(F)F)CCCC[C@H]12:

1: C1-N2-C4-C5 161°; C15-C16-C17-F18 -67°; C15 on C16 axial; C17 on C16 equatorial; C4 on C24 equatorial, 0.0
2: C1-N2-C4-C5 140°; C15-C16-C17-F18 -55°; C15 on C16 equatorial; C17 on C16 axial; C4 on C24 axial, 11.7
3: C1-N2-C4-C5 -84°; C15-C16-C17-F18 -55°; C15 on C16 equatorial; C17 on C16 axial; C4 on C24 axial, 12.0
4: C1-N2-C4-C5 160°; C15-C16-C17-F18 -61°, 17.1
5: C1-N2-C4-C5 66°; C15-C16-C17-F18 -59°; C15 on C16 equatorial; C17 on C16 axial; C4 on C24 axial, 22.9